**Electron affinities of radicals, calculated (gas phase, 298.15 K, from a machine-learned potential, ±0.03 eV)**

radical                                anion                                   electron affinity (eV)
O=C([CH]C(F)(F)F)OB(O)C1NCOCC2COCCC21  O=C([CH-]C(F)(F)F)OB(O)C1NCOCC2COCCC21  3.463
[O]B(OC(=O)CC(F)(F)F)C1NCOCC2COCCC21   O=C(CC(F)(F)F)OB([O-])C1NCOCC2COCCC21   3.688